## Bond lengths and angles, computed (gas phase, atoms numbered as in the SMILES, hydrogens last)

### C[C@@H](CF)OC(=O)Cc1ccncc1

bond: length (Å)
C1-C2: 1.510
C2-C3: 1.510
C3-F4: 1.385
C2-O5: 1.443
O5-C6: 1.342
C6=O7: 1.204
C6-C8: 1.510
C8-C9: 1.507
C9:C10: 1.391
C10:C11: 1.390
C11:N12: 1.335
N12:C13: 1.336
C13:C14: 1.389
C14:C9: 1.391
C1-H15: 1.089
C1-H16: 1.087
C1-H17: 1.087
C2-H18: 1.090
C3-H19: 1.090
C3-H20: 1.087
C8-H21: 1.088
C8-H22: 1.086
C10-H23: 1.081
C11-H24: 1.082
C13-H25: 1.082
C14-H26: 1.081

angle: value (degrees)
C1-C2-C3: 113.2
C1-C2-O5: 106.3
C3-C2-O5: 110.0
C2-C3-F4: 110.4
C2-O5-C6: 116.2
O5-C6-O7: 124.3
O5-C6-C8: 110.7
O7-C6-C8: 124.9
C6-C8-C9: 109.9
C8-C9-C10: 120.9
C8-C9-C14: 121.5
C10-C9-C14: 117.6
C9-C10-C11: 119.0
C10-C11-N12: 123.8

### C[C@@H](CN(C)C)OC(=O)CC#N

bond: length (Å)
C1-C2: 1.509
C2-C3: 1.520
C3-N4: 1.450
N4-C5: 1.453
N4-C6: 1.453
C2-O7: 1.444
O7-C8: 1.335
C8=O9: 1.200
C8-C10: 1.519
C10-C11: 1.461
C11#N12: 1.155
C1-H13: 1.089
C1-H14: 1.089
C1-H15: 1.088
C2-H16: 1.088
C3-H17: 1.102
C3-H18: 1.091
C5-H19: 1.101
C5-H20: 1.088
C5-H21: 1.088
C6-H22: 1.088
C6-H23: 1.089
C6-H24: 1.101
C10-H25: 1.090
C10-H26: 1.086

angle: value (degrees)
C1-C2-C3: 112.5
C1-C2-O7: 107.5
C3-C2-O7: 105.9
C2-C3-N4: 112.1
C3-N4-C5: 111.6
C3-N4-C6: 111.1
C5-N4-C6: 110.6
C2-O7-C8: 116.3
O7-C8-O9: 126.3
O7-C8-C10: 110.3
O9-C8-C10: 123.3
C8-C10-C11: 111.8
C10-C11-N12: 179.6

### C[C@@H](CN(C)C)OC(=O)C[SiH3]

bond: length (Å)
C1-C2: 1.515
C2-C3: 1.527
C3-N4: 1.452
N4-C5: 1.452
N4-C6: 1.451
C2-O7: 1.442
O7-C8: 1.346
C8=O9: 1.206
C8-C10: 1.492
C10-Si11: 1.886
C1-H12: 1.086
C1-H13: 1.088
C1-H14: 1.090
C2-H15: 1.089
C3-H16: 1.087
C3-H17: 1.103
C5-H18: 1.101
C5-H19: 1.089
C5-H20: 1.089
C6-H21: 1.088
C6-H22: 1.101
C6-H23: 1.089
C10-H24: 1.090
C10-H25: 1.088
Si11-H26: 1.473
Si11-H27: 1.472
Si11-H28: 1.478

angle: value (degrees)
C1-C2-C3: 112.2
C1-C2-O7: 112.3
C3-C2-O7: 111.4
C2-C3-N4: 112.6
C3-N4-C5: 110.3
C3-N4-C6: 111.6
C5-N4-C6: 110.6
C2-O7-C8: 117.8
O7-C8-O9: 124.5
O7-C8-C10: 110.8
O9-C8-C10: 124.7
C8-C10-Si11: 111.5

### C[C@@H](CN(C)C)OC(=O)Cc1ccc(F)cc1

bond: length (Å)
C1-C2: 1.512
C2-C3: 1.519
C3-N4: 1.450
N4-C5: 1.454
N4-C6: 1.452
C2-O7: 1.441
O7-C8: 1.342
C8=O9: 1.205
C8-C10: 1.511
C10-C11: 1.509
C11:C12: 1.394
C12:C13: 1.390
C13:C14: 1.382
C14-F15: 1.344
C14:C16: 1.382
C16:C17: 1.390
C17:C11: 1.394
C1-H18: 1.090
C1-H19: 1.088
C1-H20: 1.089
C2-H21: 1.088
C3-H22: 1.104
C3-H23: 1.092
C5-H24: 1.088
C5-H25: 1.102
C5-H26: 1.087
C6-H27: 1.102
C6-H28: 1.089
C6-H29: 1.089
C10-H30: 1.087
C10-H31: 1.088
C12-H32: 1.082
C13-H33: 1.080
C16-H34: 1.080
C17-H35: 1.082

angle: value (degrees)
C1-C2-C3: 111.8
C1-C2-O7: 107.2
C3-C2-O7: 107.7
C2-C3-N4: 113.5
C3-N4-C5: 111.6
C3-N4-C6: 110.2
C5-N4-C6: 109.9
C2-O7-C8: 117.2
O7-C8-O9: 125.1
O7-C8-C10: 110.6
O9-C8-C10: 124.3
C8-C10-C11: 110.2
C10-C11-C12: 120.2
C10-C11-C17: 120.8

### C[C@@H](CN)OC(=O)CCC(=O)O

bond: length (Å)
C1-C2: 1.513
C2-C3: 1.513
C3-N4: 1.458
C2-O5: 1.451
O5-C6: 1.343
C6=O7: 1.203
C6-C8: 1.511
C8-C9: 1.523
C9-C10: 1.504
C10=O11: 1.205
C10-O12: 1.345
C1-H13: 1.087
C1-H14: 1.090
C1-H15: 1.090
C2-H16: 1.089
C3-H17: 1.090
C3-H18: 1.096
N4-H19: 1.010
N4-H20: 1.012
C8-H21: 1.091
C8-H22: 1.087
C9-H23: 1.091
C9-H24: 1.086
O12-H25: 0.966

angle: value (degrees)
C1-C2-C3: 112.6
C1-C2-O5: 109.7
C3-C2-O5: 105.9
C2-C3-N4: 111.4
C2-O5-C6: 116.2
O5-C6-O7: 124.3
O5-C6-C8: 112.0
O7-C6-C8: 123.7
C6-C8-C9: 114.9
C8-C9-C10: 113.7
C9-C10-O11: 125.0
C9-C10-O12: 112.3
O11-C10-O12: 122.7